**Bonds broken and formed, computed (isolated molecules, 298.15 K, bond dissociation enthalpies in kJ/mol, ±2 kJ/mol)**

C=C(C)NCC(=O)O + hydrogen sulfide (S) → O=C(O)S + C=C(C)NC: ΔH 22.9 kJ/mol
  broken: C-C in C=C(C)NCC(=O)O 355.2, S-H in hydrogen sulfide (S) 380.5
  formed: C-S in O=C(O)S 326.6, C-H in C=C(C)NC 386.2

C=CCNCC(=O)O + hydrogen sulfide (S) → C=CCNS + acetic acid (CC(=O)O): ΔH 27.1 kJ/mol
  broken: N-C in C=CCNCC(=O)O 330.2, S-H in hydrogen sulfide (S) 380.5
  formed: N-S in C=CCNS 271.0, C-H in acetic acid (CC(=O)O) 412.6

CC(=O)CNCC(=O)O + chlorine (ClCl) → O=C(O)CNCl + CC(=O)CCl: ΔH 1.5 kJ/mol
  broken: N-C in CC(=O)CNCC(=O)O 324.7, Cl-Cl in chlorine (ClCl) 242.0
  formed: N-Cl in O=C(O)CNCl 246.3, C-Cl in CC(=O)CCl 318.9

CCNCC(=O)O + bromine (BrBr) → hydrogen bromide (Br) + CC(Br)NCC(=O)O: ΔH -74.6 kJ/mol
  broken: H-C in CCNCC(=O)O 387.8, Br-Br in bromine (BrBr) 192.5
  formed: H-Br in hydrogen bromide (Br) 364.7, C-Br in CC(Br)NCC(=O)O 290.2

COC(=O)NCC(=O)O + ammonia (N) → methylamine (CN) + O=C(O)CNC(=O)O: ΔH 1.5 kJ/mol
  broken: C-O in COC(=O)NCC(=O)O 369.0, N-H in ammonia (N) 448.6
  formed: C-N in methylamine (CN) 352.4, O-H in O=C(O)CNC(=O)O 463.7